## Geometry and vibrations (computed, isolated molecules, Å, at the energy minimum)

### O=C(Cc1ccncc1)/N=C/S, C8H8N2OS

Harmonic vibrations (cm^-1): 19, 30, 44, 106, 148, 173, 235, 291, 352, 384, 415, 440, 489, 536, 621, 678, 715, 763, 795, 818, 862, 886, 886, 961, 972, 981, 1004, 1009, 1021, 1093, 1102, 1138, 1229, 1242, 1250, 1279, 1314, 1354, 1370, 1446, 1478, 1531, 1612, 1623, 1646, 1760, 2697, 3075, 3089, 3144, 3173, 3174, 3193, 3199
Zero-point energy: 92.7 kcal/mol
Entropy at 298.15 K (vibrations below 60 cm^-1 counted as 60): 445.7 J/(mol K)
Rotational constants (GHz): 1.214, 0.500, 0.402

20
O=C(Cc1ccncc1)/N=C/S C8H8N2OS
C -1.58 -1.44 1.88
H -2.19 -1.43 2.78
C -0.03 -1.53 -0.34
H -2.03 1.02 -1.30
H -2.44 0.36 1.08
N -0.72 -2.45 1.77
C -1.72 -0.44 0.93
H 3.79 0.96 -1.24
S 3.76 1.66 -0.10
C -1.02 0.61 -1.25
H 0.61 -1.61 -1.20
H -0.73 0.23 -2.23
N 1.28 1.39 -1.01
H 0.73 -3.31 0.60
C 2.05 1.88 -0.12
O -0.47 2.84 -0.54
C 0.04 -2.48 0.67
C -0.93 -0.48 -0.22
H 1.67 2.47 0.72
C -0.09 1.74 -0.88

### O=C(Cc1ccncc1)/N=C\S, C8H8N2OS

Harmonic vibrations (cm^-1): 23, 36, 44, 91, 146, 210, 254, 303, 371, 383, 440, 449, 504, 543, 667, 678, 714, 730, 764, 810, 842, 882, 886, 935, 960, 981, 1004, 1005, 1009, 1092, 1099, 1128, 1226, 1241, 1248, 1277, 1306, 1370, 1394, 1446, 1479, 1530, 1612, 1643, 1658, 1751, 2698, 3079, 3140, 3144, 3173, 3174, 3191, 3196
Zero-point energy: 92.9 kcal/mol
Entropy at 298.15 K (vibrations below 60 cm^-1 counted as 60): 441.3 J/(mol K)
Rotational constants (GHz): 1.223, 0.657, 0.558

20
O=C(Cc1ccncc1)/N=C\S C8H8N2OS
H -2.32 -0.46 -2.49
C 1.89 -0.26 0.79
H 1.92 1.76 0.14
S -0.34 -2.22 1.84
H -2.81 1.94 0.80
H 0.15 -0.45 -2.25
N 1.83 -1.56 0.29
O 2.17 -0.00 1.94
C -0.47 0.10 -1.55
H -0.37 2.06 1.19
C -0.76 1.49 0.36
C 0.10 0.81 -0.50
H 2.12 0.57 -1.17
H 0.03 -1.01 2.30
N -2.68 0.73 -0.86
C 1.59 0.80 -0.25
C 0.96 -2.40 0.69
C -2.13 1.42 0.14
H 0.98 -3.40 0.27
C -1.85 0.09 -1.68